Calculated electron affinities of radicals (gas phase, 298.15 K, machine-learned potential, ±0.6 kcal/mol)

| radical | anion | electron affinity (kcal/mol) |
| --- | --- | --- |
| CC(C)(C)C([O])(O)Cc1ccc(F)cc1 | CC(C)(C)C([O-])(O)Cc1ccc(F)cc1 | 66.1 |
| CC(C)(C)C([O])(O)Cc1ccc(N)cc1 | CC(C)(C)C([O-])(O)Cc1ccc(N)cc1 | 61.3 |
| CC(C)(C)C(O)(O)Cc1ccc([NH])cc1 | CC(C)(C)C(O)(O)Cc1ccc([NH-])cc1 | 45.6 |
| CC(C)(C)C([O])(O)Cc1ccco1 | CC(C)(C)C([O-])(O)Cc1ccco1 | 63.1 |
| CC(C)(C)C([O])(O)Cc1ccncc1 | CC(C)(C)C([O-])(O)Cc1ccncc1 | 68.6 |